**Computed vibrations of Nc1nc(CN/C=N\O)cc(Cl)c1N, C7H10ClN5O (gas phase, harmonic)**

Vibrational wavenumbers, cm⁻¹: 25, 36, 70, 117, 155, 160, 235, 246, 258, 270, 308, 317, 342, 355, 400, 440, 485, 500, 544, 558, 585, 608, 625, 655, 707, 740, 750, 797, 817, 857, 888, 898, 923, 972, 1000, 1098, 1140, 1152, 1237, 1244, 1253, 1307, 1315, 1323, 1360, 1364, 1398, 1469, 1482, 1499, 1511, 1609, 1636, 1652, 1671, 1732, 3053, 3101, 3203, 3217, 3522, 3540, 3614, 3624, 3654, 3864
Zero-point energy: 116.5 kcal/mol
Entropy at 298.15 K (vibrations below 60 cm^-1 counted as 60): 486.4 J/(mol K)
Rotational constants (GHz): 0.932, 0.364, 0.270